**Reaction enthalpies from bond strengths, computed (isolated molecules, 298.15 K, bond dissociation enthalpies in kJ/mol, from a machine-learned potential, ±2 kJ/mol)**

CC(C)c1conn1 + hydrogen peroxide, OO -> CC(O)c1conn1 + methanol, CO: ΔH -198.1 kJ/mol
  broken: C-C in CC(C)c1conn1 331.0, O-O in hydrogen peroxide, OO 209.5
  formed: C-O in CC(O)c1conn1 354.5, C-O in methanol, CO 384.1

CC(=O)Oc1ccc(-c2ccccc2)s1 + hydrogen, [H][H] -> 2-acetoxythiophene, CC(=O)Oc1cccs1 + benzene, c1ccccc1: ΔH -11.7 kJ/mol
  broken: C-C in CC(=O)Oc1ccc(-c2ccccc2)s1 515.5, H-H in hydrogen, [H][H] 435.4
  formed: C-H in 2-acetoxythiophene, CC(=O)Oc1cccs1 491.6, C-H in benzene, c1ccccc1 471.0